## Enthalpies of homolysis, computed (gas phase, 298.15 K, from a machine-learned potential, ±0.6 kcal/mol)

### Cc1cc(N(C)C)nc(-c2ccccc2)n1

bond: radicals formed; enthalpy of homolysis (kcal/mol)
- C-C: [CH3] + CN(C)c1c[c]nc(-c2ccccc2)n1; 100.1
- C-N: Cc1c[c]nc(-c2ccccc2)n1 + C[N]C; 98.4
- C-N: C[N]c1cc(C)nc(-c2ccccc2)n1 + [CH3]; 78.8
- C-C: Cc1cc(N(C)C)n[c]n1 + [c]1ccccc1; 116.2
- C-H: [CH2]c1cc(N(C)C)nc(-c2ccccc2)n1 + [H]; 92.8
- C-H: Cc1[c]c(N(C)C)nc(-c2ccccc2)n1 + [H]; 112.6
- C-H: [CH2]N(C)c1cc(C)nc(-c2ccccc2)n1 + [H]; 91.0
- C-H: Cc1cc(N(C)C)nc(-c2[c]cccc2)n1 + [H]; 113.4
- C-H: Cc1cc(N(C)C)nc(-c2c[c]ccc2)n1 + [H]; 112.4
- C-H: Cc1cc(N(C)C)nc(-c2cc[c]cc2)n1 + [H]; 112.6

### Cc1cc(S)nc(C(C)(C)C)n1

- C-C: [CH3] + CC(C)(C)c1n[c]cc(S)n1; 100.2
- C-S: Cc1c[c]nc(C(C)(C)C)n1 + [SH]; 85.0
- C-C: Cc1cc(S)n[c]n1 + C[C](C)C; 98.7
- C-C: C[C](C)c1nc(C)cc(S)n1 + [CH3]; 75.9
- C-H: [CH2]c1cc(S)nc(C(C)(C)C)n1 + [H]; 92.3
- C-H: Cc1[c]c(S)nc(C(C)(C)C)n1 + [H]; 114.6
- S-H: Cc1cc([S])nc(C(C)(C)C)n1 + [H]; 88.8
- C-H: [CH2]C(C)(C)c1nc(C)cc(S)n1 + [H]; 102.5